# Tautomers (calculated, gas phase, 298.15 K, from a machine-learned potential, ±1.5 kJ/mol)

tautomer A,tautomer B,ΔH (A to B) (kJ/mol),ΔG (A to B) (kJ/mol),B at equilibrium (%)
NC(=O)C(=O)C1CO1,N=C(O)C(=O)C1CO1,45,48,<1
NC(=O)C(=O)C1CO1,N=C(O)C(O)=C1CO1,115,116,<1
NC(=O)C(=O)C1CO1,NC(=O)C(O)=C1CO1,53,55,<1